Calculated tautomers (isolated molecules, 298.15 K, ±0.3 to 0.8 kcal/mol)

tautomer A,tautomer B,ΔH (A to B) (kcal/mol),ΔG (A to B) (kcal/mol),B at equilibrium (%)
Cc1cn[nH]c(=N)c1,Cc1cnnc(N)c1,-7.0,-7.3,>99
O=NCC(NC1NCCCCCO1)c1ccccc1,ON=CC(NC1NCCCCCO1)c1ccccc1,-17.5,-17.4,>99
C=CCN=C(CNC(=C)O)OC,C=CCN=C(CNC(C)=O)OC,-25.0,-25.3,>99
C=CCN=C(CN=C(C)O)OC,C=CCN=C(CNC(C)=O)OC,-13.1,-13.5,>99
N=C(O)C=C(O)CC(=O)c1ccc(N)cc1,NC(=O)CC(=O)C=C(O)c1ccc(N)cc1,-16.1,-16.3,>99
NC(O)=CC(O)=CC(=O)c1ccc(N)cc1,NC(=O)CC(=O)C=C(O)c1ccc(N)cc1,-10.4,-10.9,>99
N=C1C=CC(=C(O)CC(=O)C=C(N)O)C=C1,NC(=O)CC(=O)C=C(O)c1ccc(N)cc1,-30.5,-30.8,>99
N=C(O)CC(=O)CC(=O)c1ccc(N)cc1,NC(=O)CC(=O)C=C(O)c1ccc(N)cc1,-16.2,-15.7,>99
CSC(C)C=CO,CSC(C)CC=O,-5.4,-6.1,>99
CSC(O)=CCC(=O)[N+](=O)[O-],CSC(=O)CCC(=O)[N+](=O)[O-],-18.0,-18.5,>99
CSC(O)=CC=C(O)[N+](=O)[O-],CSC(=O)CCC(=O)[N+](=O)[O-],-20.3,-21.4,>99
CSC(=O)CC=C(O)[N+](=O)[O-],CSC(=O)CCC(=O)[N+](=O)[O-],-7.9,-8.0,>99
C#CCNC(=N)S,C#CCNC(N)=S,-10.9,-10.6,>99
C#CCN=C(N)S,C#CCNC(N)=S,-10.1,-10.6,>99
C=CC=C(Cl)C(O)=C1CO1,C=CC=C(Cl)C(=O)C1CO1,-15.9,-15.7,>99